Geometry and vibrations, computed (isolated molecules, Å, at the energy minimum)

**C[Si](C)(C)[C@H]1C=CCC[C@H]1CO, C10H20OSi**

32
C[Si](C)(C)[C@H]1C=CCC[C@H]1CO C10H20OSi
C 0.6369 0.3669 2.6599
C 0.7765 1.4271 0.0427
C 0.4301 -2.1544 -0.6704
C -0.4967 0.6564 0.4361
O -0.1338 2.4052 -2.0189
H -2.0220 -1.4410 -2.6773
H -0.8656 -0.1419 -2.9081
H -2.4512 0.1863 -2.1871
H 0.5545 0.1437 3.7169
C 1.9948 0.7192 2.1290
H 2.2858 1.7000 2.5176
C -1.6254 -0.5283 -2.2279
C -2.3711 -1.7357 0.4264
H 2.9170 1.2511 0.2531
C 0.9286 1.6569 -1.4506
H 0.0508 -3.0836 -1.1008
H -2.7692 -2.5761 -0.1449
Si -0.9708 -0.9266 -0.5134
H -2.0400 -2.1151 1.3931
H -1.3591 1.3163 0.2673
H 0.8618 -2.3901 0.3032
H -3.1913 -1.0376 0.6032
C -0.4671 0.3423 1.9072
H 2.7363 0.0138 2.5102
C 2.0188 0.7388 0.6046
H 2.0691 -0.2845 0.2282
H 0.7066 2.4168 0.5091
H -1.4086 0.0830 2.3767
H 1.8298 2.2420 -1.6327
H -0.9082 1.8417 -2.0627
H 1.2292 -1.7925 -1.3179
H 1.0538 0.7000 -1.9720

Vibrational wavenumbers, cm⁻¹: 48, 94, 122, 140, 152, 175, 188, 201, 210, 214, 219, 224, 248, 260, 270, 296, 383, 432, 448, 510, 543, 598, 659, 679, 689, 698, 714, 744, 766, 783, 844, 859, 861, 882, 892, 932, 962, 989, 1001, 1049, 1063, 1084, 1109, 1143, 1156, 1188, 1221, 1236, 1270, 1286, 1287, 1295, 1306, 1320, 1371, 1378, 1388, 1400, 1421, 1430, 1460, 1463, 1468, 1472, 1477, 1484, 1486, 1501, 1514, 1693, 2978, 2992, 3007, 3016, 3018, 3025, 3026, 3040, 3057, 3085, 3091, 3094, 3104, 3106, 3110, 3116, 3117, 3149, 3171, 3848
Zero-point energy: 176.6 kcal/mol
Entropy at 298.15 K (vibrations below 60 cm^-1 counted as 60): 498.6 J/(mol K)
Rotational constants (GHz): 0.925, 0.744, 0.532

**O=C(N[C@H]1N[C@H]2CCC[C@H]2CO1)[C@H]1CCC[C@H]2CNO[C@@H]2N1, C15H26N4O3**

48
O=C(N[C@H]1N[C@H]2CCC[C@H]2CO1)[C@H]1CCC[C@H]2CNO[C@@H]2N1 C15H26N4O3
H 0.3130 4.3493 -1.5184
H -2.1027 -4.1779 -0.7091
H 0.7734 3.2171 -0.2405
O 1.3869 0.9093 0.4385
C 0.0274 -2.9469 -1.2019
N -0.3324 0.3592 -0.9607
H -0.6504 -5.7386 -0.1612
H 2.8294 -1.1834 0.8951
C 1.6272 -4.3516 0.1817
C -1.8860 3.1301 0.8505
H -1.7681 4.8814 -0.4301
C -1.1726 1.5223 -0.7723
H 1.2695 -1.8981 1.1591
H 3.2661 -3.2546 -0.7019
H 3.3664 -3.4421 1.0328
C -0.0712 3.6345 -0.7942
H -1.1480 5.2725 3.3775
H -2.8297 3.2422 2.8299
O -1.0644 -3.2482 -2.0650
H 1.3753 -2.2479 -2.5255
H -0.2511 -6.0540 -1.8539
H -0.3904 1.7504 1.0542
C 0.7384 -4.2854 -1.0463
C 2.6726 -3.2334 0.2178
H -0.2758 6.1259 1.0015
H 2.1274 -5.3212 0.2166
N -1.3087 1.8089 0.6262
H 1.0074 -4.2852 1.0818
C 2.0881 -1.8354 0.4373
C -1.5185 4.9642 2.4012
H 2.4774 -0.7617 -1.3769
N -1.6070 -4.4698 -1.5494
C 1.5984 -1.1089 -0.8300
C -0.4329 -5.2709 -1.1218
H 1.3608 -4.4055 -1.9384
H -1.1068 2.8962 2.8391
H -0.5517 -0.2823 -1.7090
C -1.8859 3.4819 2.3446
C -0.4804 5.0952 1.2875
H -2.9050 3.1078 0.4584
N 0.8011 -1.8895 -1.7765
H -2.1474 1.2697 -1.1915
H 0.4626 4.6480 1.6154
O -0.7133 2.6169 -1.5602
H -0.3709 -2.6010 -0.2383
H -2.3898 5.5797 2.1660
C 0.8720 0.1669 -0.3902
C -1.0796 4.2639 0.1506

Vibrational wavenumbers, cm⁻¹: 15, 29, 32, 41, 78, 84, 104, 145, 163, 187, 202, 225, 261, 282, 303, 308, 324, 344, 356, 393, 406, 440, 455, 460, 516, 525, 565, 575, 603, 615, 643, 653, 694, 697, 712, 754, 778, 790, 845, 849, 857, 869, 888, 891, 906, 921, 932, 935, 953, 960, 978, 991, 992, 1020, 1031, 1048, 1049, 1069, 1070, 1084, 1095, 1103, 1107, 1112, 1141, 1149, 1159, 1166, 1184, 1206, 1208, 1216, 1233, 1248, 1257, 1261, 1271, 1275, 1285, 1295, 1306, 1319, 1323, 1331, 1333, 1336, 1343, 1352, 1358, 1366, 1371, 1378, 1387, 1393, 1395, 1400, 1404, 1412, 1422, 1473, 1490, 1492, 1493, 1497, 1504, 1512, 1513, 1520, 1525, 1536, 1570, 1726, 2984, 3013, 3019, 3025, 3026, 3032, 3037, 3038, 3041, 3042, 3053, 3059, 3061, 3066, 3072, 3078, 3098, 3103, 3110, 3112, 3115, 3115, 3421, 3495, 3557, 3567
Zero-point energy: 267.3 kcal/mol
Entropy at 298.15 K (vibrations below 60 cm^-1 counted as 60): 592.2 J/(mol K)
Rotational constants (GHz): 0.654, 0.127, 0.121

**O=C(N[C@H]1N[C@H]2CCC[C@H]2CO1)[C@@H]1CCC[C@H]2CNO[C@H]2N1, C15H26N4O3**

48
O=C(N[C@H]1N[C@H]2CCC[C@H]2CO1)[C@@H]1CCC[C@H]2CNO[C@H]2N1 C15H26N4O3
C -0.0939 -1.5990 1.3330
H -3.5707 1.6789 -3.8072
H 0.1918 3.6059 -3.8234
O 0.1206 3.3009 -0.8290
C 1.3122 -3.3799 2.1651
C -1.5705 2.4252 -3.8765
H -0.4635 5.3154 -2.4499
O -2.5171 -0.8594 0.1241
H -1.7481 1.7229 -0.5762
C 0.2422 2.4922 -1.9824
C -1.4757 -0.3213 -0.2073
C -1.4633 0.8596 -1.1815
H -1.0658 1.5827 -4.3605
H 1.1976 -3.4491 4.2949
C 0.1029 -1.7389 3.6440
C 2.7323 -3.9187 2.0862
N -0.2511 -0.6955 0.2494
H -2.1235 4.7093 -2.6778
H 2.5802 -0.9631 3.2948
N -1.1762 3.9591 -0.9701
C -2.5096 0.6539 -2.2682
H -1.9280 3.0622 -4.6888
H -1.0765 4.7300 -0.3179
H 3.0176 -4.1903 1.0696
H 3.9506 -2.1401 1.8719
C -0.5403 3.2447 -3.1003
C 3.5966 -2.7878 2.6703
C -1.1186 4.4469 -2.3487
N 1.1162 -2.3672 1.1260
C -2.7761 1.9049 -3.0939
H -1.0011 -2.2155 1.3929
C 2.6641 -1.9989 3.6186
H -0.8293 -2.3132 3.7165
H 0.5245 -0.1034 -0.0077
H -3.4291 0.3149 -1.7940
C 1.2883 -2.6789 3.5243
H 1.0697 -2.8079 0.2156
H 3.0266 -1.9976 4.6456
H 1.3046 2.4747 -2.2255
H 0.1046 0.5258 -2.4656
H 4.4712 -3.1820 3.1849
H -2.1765 -0.1572 -2.9262
N -0.1148 1.1213 -1.6760
H -3.1610 2.6903 -2.4393
H 2.8017 -4.8174 2.7022
O 0.0282 -0.8648 2.5285
H 0.1833 -1.1027 4.5234
H 0.5528 -4.1719 2.1122

Vibrational wavenumbers, cm⁻¹: 15, 27, 40, 53, 67, 88, 102, 133, 160, 176, 201, 224, 252, 278, 283, 311, 328, 342, 361, 394, 413, 414, 460, 474, 513, 550, 566, 593, 621, 630, 654, 669, 686, 714, 730, 761, 788, 805, 815, 825, 844, 853, 869, 883, 898, 909, 915, 930, 943, 974, 984, 988, 997, 1012, 1018, 1040, 1054, 1056, 1062, 1069, 1077, 1116, 1127, 1131, 1136, 1150, 1158, 1172, 1188, 1197, 1204, 1211, 1224, 1228, 1239, 1249, 1260, 1282, 1285, 1296, 1309, 1314, 1320, 1323, 1327, 1340, 1346, 1350, 1362, 1365, 1369, 1380, 1385, 1397, 1400, 1406, 1409, 1417, 1419, 1430, 1471, 1484, 1489, 1492, 1494, 1494, 1506, 1508, 1510, 1516, 1542, 1749, 2971, 2988, 2991, 3003, 3014, 3025, 3034, 3039, 3046, 3055, 3061, 3062, 3074, 3075, 3076, 3080, 3090, 3100, 3104, 3107, 3109, 3126, 3498, 3515, 3524, 3584
Zero-point energy: 266.9 kcal/mol
Entropy at 298.15 K (vibrations below 60 cm^-1 counted as 60): 595.1 J/(mol K)
Rotational constants (GHz): 0.648, 0.125, 0.119